# Vibrations, computed (isolated molecules, harmonic)

## CCn1cc(C#CC(C)(C)c2ccc(C)s2)nn1, C14H17N3S

Harmonic vibrations (cm^-1): 3, 23, 26, 30, 54, 92, 104, 108, 120, 180, 182, 213, 224, 242, 258, 286, 292, 337, 345, 356, 378, 409, 453, 509, 521, 548, 558, 569, 606, 650, 673, 687, 703, 717, 754, 797, 803, 821, 864, 897, 953, 968, 982, 985, 1041, 1043, 1048, 1062, 1064, 1088, 1101, 1119, 1169, 1171, 1194, 1224, 1253, 1263, 1268, 1286, 1326, 1360, 1387, 1395, 1398, 1419, 1419, 1422, 1487, 1488, 1489, 1490, 1500, 1501, 1502, 1504, 1512, 1515, 1540, 1585, 1603, 2311, 3037, 3039, 3040, 3050, 3082, 3106, 3117, 3121, 3125, 3127, 3132, 3134, 3137, 3149, 3204, 3221, 3285
Zero-point energy: 7.745 eV
Entropy at 298.15 K (vibrations below 60 cm^-1 counted as 60): 591.8 J/(mol K)
Rotational constants (GHz): 0.961, 0.135, 0.125

## CC(=O)N[C@@H]1N[C@@H]1c1ccc(F)cc1, C10H11FN2O

Harmonic vibrations (cm^-1): 33, 53, 65, 76, 102, 154, 200, 255, 322, 357, 386, 415, 425, 439, 474, 508, 538, 603, 611, 643, 690, 722, 767, 812, 834, 849, 862, 872, 959, 968, 984, 998, 1033, 1046, 1059, 1102, 1118, 1127, 1164, 1185, 1215, 1238, 1270, 1277, 1322, 1327, 1340, 1404, 1405, 1412, 1458, 1477, 1496, 1558, 1565, 1643, 1661, 1743, 3054, 3130, 3141, 3148, 3164, 3180, 3189, 3214, 3216, 3518, 3632
Zero-point energy: 5.406 eV
Entropy at 298.15 K (vibrations below 60 cm^-1 counted as 60): 471.8 J/(mol K)
Rotational constants (GHz): 1.159, 0.455, 0.373

## C#C/N=C\C=C\[SiH3], C5H7NSi

Harmonic vibrations (cm^-1): 85, 86, 134, 165, 193, 303, 340, 412, 534, 535, 619, 629, 659, 714, 815, 832, 943, 955, 956, 962, 970, 1028, 1136, 1247, 1321, 1399, 1604, 1646, 2143, 2256, 2256, 2266, 3117, 3141, 3166, 3469
Zero-point energy: 2.668 eV
Entropy at 298.15 K (vibrations below 60 cm^-1 counted as 60): 382.0 J/(mol K)
Rotational constants (GHz): 5.506, 0.868, 0.756